# Electron affinities of radicals, calculated (isolated molecules, 298.15 K, ±0.6 kcal/mol)

radical: anion | electron affinity (kcal/mol)
CC(C)(C)C(=O)C=CC[O]: CC(C)(C)C(=O)C=CC[O-] | 55.1
[CH2]C(=O)NC1CCCC(C(C)=O)N1: [CH2-]C(=O)NC1CCCC(C(C)=O)N1 | 46.4
CC(=O)[N]C1CCCC(C(C)=O)N1: CC(=O)[N-]C1CCCC(C(C)=O)N1 | 72.1
[CH2]C(=O)C1CCCC(NC(C)=O)N1: [CH2-]C(=O)C1CCCC(NC(C)=O)N1 | 60.5
CC(=O)NC1CCCC(C(C)=O)[N]1: CC(=O)NC1CCCC(C(C)=O)[N-]1 | 41.4
COc1ccc(CN(C)C(=O)[CH]S)cc1: COc1ccc(CN(C)C(=O)[CH-]S)cc1 | 36.4
COc1ccc(CN(C)C(=O)C[S])cc1: COc1ccc(CN(C)C(=O)C[S-])cc1 | 59.3
O=C[CH]CCCCC1CC1: O=C[CH-]CCCCC1CC1 | 42.9
[NH]CCC(Cl)Cc1ccccc1: [NH-]CCC(Cl)Cc1ccccc1 | 30.5